# Reaction thermochemistry, calculated (gas phase, 298.15 K, ±2 kJ/mol)

reaction: type; reaction enthalpy (kJ/mol)
[C-]#[N+]CP(C)C + ClCl = [C-]#[N+]C(Cl)P(C)C + Cl: chlorination of a saturated carbon; -101.4
[C-]#[N+]CP(C)C + ClCl = [C-]#[N+]CP(C)CCl + Cl: chlorination of a saturated carbon; -106.1
[C-]#[N+]CP(C)C = CP(C)CC#N: rearrangement of the isocyanide to the nitrile; -101.9
[C-]#[N+]CS + ClCl = [C-]#[N+]C(S)Cl + Cl: chlorination of a saturated carbon; -96.7
[C-]#[N+]CS = N#CCS: rearrangement of the isocyanide to the nitrile; -95.2
[C-]#[N+]CSC + ClCl = [C-]#[N+]CSCCl + Cl: chlorination of a saturated carbon; -112.3
[C-]#[N+]CSC = CSCC#N: rearrangement of the isocyanide to the nitrile; -95.3
[C-]#[N+]CSC + OO = [C-]#[N+]CS(C)=O + O: oxidation of the sulfur atom with hydrogen peroxide; -209.4
[C-]#[N+]CSC + ClCl = [C-]#[N+]C(Cl)SC + Cl: chlorination of a saturated carbon; -102.3